## Geometry and vibrations of CN(C)c1ccc(OC(=O)[C@@H]2C[C@@H]3SCC[C@@H]3[C@H]2Br)nn1, C14H18BrN3O2S, computed (gas phase, Å, at the energy minimum)

39
C14H18BrN3O2S
O -0.97 -0.32 0.71
C 1.19 2.29 1.94
C -2.45 -4.75 -3.27
C -0.18 4.19 1.32
N -1.46 -4.84 -2.21
H -1.07 4.55 1.83
H -2.67 -5.76 -3.61
S 0.52 5.59 0.40
H 1.95 5.51 2.93
H 0.46 3.72 3.36
C 0.89 3.73 2.35
H 2.58 4.35 0.18
N -1.96 -1.59 -0.89
H -0.01 -6.16 -1.46
C -0.51 2.96 0.46
C 0.02 -2.47 0.14
H 1.98 2.24 1.19
O 1.02 0.29 -0.18
C 0.08 0.51 0.54
H 0.11 2.96 -0.44
H 2.85 6.00 0.73
H -2.09 -4.16 -4.12
C -1.22 -3.70 -1.48
C -0.11 -3.61 -0.60
C 2.21 5.13 0.84
H -1.55 2.92 0.15
C -0.96 -1.49 -0.05
H 0.83 -2.31 0.83
H 0.46 -5.35 -2.97
C 2.11 4.65 2.28
H -3.36 -4.29 -2.89
C -0.38 -5.78 -2.41
N -2.09 -2.70 -1.62
C -0.10 1.77 1.35
H 0.62 -4.40 -0.51
H -0.84 1.60 2.13
H 3.01 4.13 2.61
H -0.77 -6.63 -2.97
Br 1.85 1.21 3.41

Harmonic vibrations (cm^-1): 10, 20, 29, 39, 51, 65, 84, 99, 129, 135, 142, 151, 172, 200, 213, 252, 270, 287, 349, 368, 376, 398, 420, 450, 453, 473, 519, 536, 545, 573, 635, 645, 703, 711, 736, 742, 762, 793, 805, 836, 852, 872, 893, 912, 959, 964, 972, 979, 994, 1023, 1043, 1048, 1069, 1087, 1088, 1127, 1132, 1134, 1138, 1167, 1173, 1179, 1195, 1203, 1211, 1238, 1245, 1252, 1268, 1286, 1292, 1301, 1305, 1323, 1330, 1355, 1375, 1377, 1412, 1420, 1447, 1465, 1485, 1488, 1494, 1502, 1502, 1510, 1518, 1545, 1598, 1646, 1806, 2998, 3013, 3050, 3052, 3060, 3078, 3088, 3095, 3096, 3103, 3107, 3110, 3129, 3130, 3144, 3169, 3217, 3234
Zero-point energy: 196.2 kcal/mol
Entropy at 298.15 K (vibrations below 60 cm^-1 counted as 60): 631.3 J/(mol K)
Rotational constants (GHz): 0.477, 0.094, 0.083